## Computed isomers (isolated molecules, 298.15 K, machine-learned potential, ±0.9 kJ/mol)

### C8H15NS

isomer: enthalpy above the lowest of these (kJ/mol)
- C1CSC[C@@H]2NCC[C@@H]2C1: 0.0
- C1CSC[C@@H]2NCC[C@H]2C1: 3.4

### C12H15N

- Cc1ccc([C@@H]2C[N@@]2C2CC2)cc1: 0.0
- Cc1ccc([C@@H]2C[N@]2C2CC2)cc1: 11.1